Enthalpies of isomers of C5H9FS (calculated, gas phase, 298.15 K, ±0.7 kJ/mol)

isomer: enthalpy above the lowest of these (kJ/mol)
- FC[C@H]1CC[C@H]1S: 0
- FC[C@H]1CC[C@@H]1S: 0